# Calculated geometry (isolated molecules, Å, at the energy minimum)

30
C9H14F3NO3
H -1.180 -0.973 0.565
C 2.318 -2.506 0.255
H -0.266 2.938 0.474
H -0.349 -1.234 -2.609
O 1.014 -2.244 0.285
H -1.029 -2.429 -1.489
C -1.045 0.723 -0.729
C -0.113 -1.936 -1.812
H -0.416 0.794 1.984
C -2.232 1.409 -0.108
H 0.886 -0.378 1.906
H 1.670 2.024 1.661
H 2.110 1.037 0.279
O -0.106 1.693 -1.173
H 0.562 -2.685 -2.217
H 1.405 -0.654 -0.993
N -2.823 0.921 0.907
C 0.502 2.399 -0.094
C 0.545 -1.226 -0.647
C 0.335 0.358 1.324
C 1.263 1.460 0.821
H -2.591 2.320 -0.582
C -0.391 -0.333 0.165
H -4.280 1.239 2.022
H 1.157 3.132 -0.560
F 3.069 -1.450 0.608
F 2.754 -2.879 -0.958
F 2.572 -3.488 1.103
O -3.931 1.702 1.258
H -1.408 0.264 -1.649
SMILES: C[C@H](OC(F)(F)F)[C@H]1CCCO[C@@H]1/C=N/O

30
C9H14F3NO3
H -2.233 0.603 -0.938
H 1.404 -0.320 2.428
H -0.808 1.455 -1.517
H -0.526 3.702 1.508
H -0.956 -0.217 1.026
C -0.066 -1.125 -0.671
H -2.236 1.978 1.127
F -1.582 -2.783 0.966
O 3.523 -1.204 1.828
C 0.674 -0.890 -1.968
C -0.342 2.907 0.788
H 0.235 3.324 -0.047
O 0.450 1.946 1.470
C 0.825 0.870 0.626
H 4.342 -1.381 1.359
H 0.876 -1.846 -2.448
C -1.632 2.298 0.276
O -1.314 -1.795 -1.013
N 2.840 -0.360 0.946
C 1.725 0.001 1.440
H -2.201 3.053 -0.269
H 1.625 -0.396 -1.775
H 0.518 -1.797 -0.043
F -2.714 -3.414 -0.758
F -0.612 -3.868 -0.610
H 0.084 -0.281 -2.649
C -1.321 1.103 -0.617
C -0.422 0.123 0.133
C -1.545 -2.937 -0.368
H 1.390 1.254 -0.232
SMILES: C[C@H](OC(F)(F)F)[C@@H]1CCCO[C@H]1/C=N/O

38
C13H17F3N2O3
C 3.588 1.493 -2.002
C -0.607 -1.871 3.265
C -1.957 -0.742 1.668
H -3.094 0.801 2.585
H 4.193 3.548 -2.222
H 0.130 -0.693 -2.992
C -1.750 -1.435 -2.253
H -1.738 1.169 -1.448
C 2.244 2.468 0.134
H -2.807 -1.163 -2.308
F 0.313 -1.662 4.191
H -1.271 0.177 -3.644
H -3.516 -0.834 3.136
C 3.620 2.836 -1.641
F -1.658 -2.466 3.844
H 1.708 2.890 0.978
H 0.029 1.268 -1.518
O -0.910 -0.710 2.693
F -0.111 -2.771 2.392
H 4.140 1.151 -2.865
H 1.987 -0.348 1.410
O -1.584 0.119 0.657
H 2.765 -0.435 -1.488
C 2.836 0.615 -1.236
H 0.679 0.813 1.398
H -4.025 -0.276 1.530
C -3.235 -0.232 2.275
H -2.037 -1.765 1.303
H -1.600 -2.390 -2.750
N 0.554 -0.782 -0.005
C -0.819 0.592 -1.538
O -1.374 -1.602 -0.879
C 1.317 0.207 0.752
C -0.865 -0.313 -2.763
C 2.142 1.107 -0.134
C -0.776 -0.423 -0.401
N 2.963 3.331 -0.591
H 0.524 -1.673 0.467
SMILES: C[C@H](OC(F)(F)F)O[C@]1(NCc2cccnc2)CCCO1

30
C9H14F3NO2S
C 0.616 0.510 1.642
C -0.385 2.660 1.735
H 1.652 1.014 3.443
C 1.290 -0.596 -2.137
C -0.291 -0.527 -0.334
H 2.182 -0.495 2.673
H 0.245 1.096 -1.481
S -1.561 -2.142 -2.079
C 1.181 -1.991 -1.541
H 1.938 -2.131 -0.768
H -3.287 -0.483 -1.907
H 1.283 -2.779 -2.283
H -0.315 -2.689 -0.091
F -1.462 3.302 2.157
O -0.529 1.364 1.989
C -1.731 -0.045 -0.443
H -1.807 1.030 -0.293
N 0.638 0.240 -1.122
C -2.203 -0.457 -1.827
H 0.764 -0.555 -3.095
H 1.246 1.071 0.952
F -0.243 2.924 0.420
F 0.686 3.200 2.334
H 2.322 -0.285 -2.292
H 0.639 -0.441 3.545
C 1.321 0.125 2.913
H -1.812 0.207 -2.598
H -2.319 -0.542 0.328
C -0.195 -1.959 -0.886
O 0.134 -0.627 1.047
SMILES: C[C@H](OC(F)(F)F)O[C@]12CCS[C@H]1CCN2

30
C9H14F3NO2S
C -0.070 -1.885 -0.365
H 2.109 2.388 1.760
C -1.701 1.057 -1.861
H -2.166 2.059 0.037
C 0.926 0.826 0.905
H 1.046 2.898 0.434
H 0.932 -3.033 -1.936
H -0.916 1.800 -1.964
H 0.087 0.883 1.597
H 0.464 -2.103 0.555
F 0.468 -1.112 2.909
C 0.864 -2.009 -1.581
H 1.858 -1.648 -1.330
C 1.674 -0.575 2.665
O 0.501 0.470 -0.355
O 1.834 -0.217 1.392
C 1.703 2.108 0.792
H -3.399 0.910 -0.465
S 0.204 -0.937 -2.937
C -2.326 1.091 -0.434
H -1.950 -1.051 -1.934
C -0.589 -0.464 -0.449
F 1.802 0.453 3.518
C -1.120 -0.342 -1.870
H -2.449 1.219 -2.633
H -0.912 -2.573 -0.456
N -1.667 0.020 0.374
F 2.589 -1.481 2.970
H 2.516 1.974 0.082
H -2.312 -0.728 0.584
SMILES: C[C@H](OC(F)(F)F)O[C@]12CCS[C@@H]1CCN2